# Bonds broken and formed, computed (isolated molecules, 298.15 K, bond dissociation enthalpies in kcal/mol, machine-learned potential, ±0.6 kcal/mol)

CCC1C(=O)NC(=O)C1C(N)=O + ClCl -> CCC1C(=O)NC(=O)C1Cl + NC(=O)Cl
Broken: C-C in CCC1C(=O)NC(=O)C1C(N)=O 84.2, Cl-Cl in ClCl 57.8
Formed: C-Cl in CCC1C(=O)NC(=O)C1Cl 74.7, C-Cl in NC(=O)Cl 84.4
ΔH = 142.0 - 159.1 = -17.1 kcal/mol

CN(C)C1C(=O)NC(=O)C1N + Br -> NC1C(=O)NC(=O)C1Br + CNC
Broken: C-N in CN(C)C1C(=O)NC(=O)C1N 74.4, Br-H in Br 87.2
Formed: C-Br in NC1C(=O)NC(=O)C1Br 62.4, N-H in CNC 93.8
ΔH = 161.6 - 156.2 = 5.4 kcal/mol